**Conformers (calculated, gas phase, atoms numbered as in the SMILES, hydrogens last, ±0.004 eV)**

CN(/C=C\[SiH3])CC(N)=O:

{"conformer": "1", "shape": "C1-N2-C3-C4 0°; C1-N2-C6-C7 -74°; N2-C6-C7-N8 -19°; C6-C7-N8-H20 -174°", "relative_energy_ev": 0.000}
{"conformer": "2", "shape": "C1-N2-C3-C4 -166°; C1-N2-C6-C7 76°; N2-C6-C7-N8 22°; C6-C7-N8-H20 170°", "relative_energy_ev": 0.011}
{"conformer": "3", "shape": "C1-N2-C3-C4 14°; C1-N2-C6-C7 -77°; N2-C6-C7-N8 -22°; C6-C7-N8-H20 0°", "relative_energy_ev": 0.018}

O=S(=O)(Nc1ccccc1)c1ccc(CNc2ncsc2Cl)nn1:

{"conformer": "1", "shape": "O1-S2-N4-C5 59°; S2-N4-C5-C6 112°; O1-S2-C11-C12 11°; C13-C14-C15-N16 -114°; C14-C15-N16-C17 61°", "relative_energy_ev": 0.000}
{"conformer": "2", "shape": "O1-S2-N4-C5 174°; S2-N4-C5-C6 -112°; O1-S2-C11-C12 112°; C13-C14-C15-N16 -105°; C14-C15-N16-C17 64°", "relative_energy_ev": 0.079}
{"conformer": "3", "shape": "O1-S2-N4-C5 54°; S2-N4-C5-C6 114°; O1-S2-C11-C12 22°; C13-C14-C15-N16 11°; C14-C15-N16-C17 82°", "relative_energy_ev": 0.117}
{"conformer": "4", "shape": "O1-S2-N4-C5 174°; S2-N4-C5-C6 -114°; O1-S2-C11-C12 110°; C13-C14-C15-N16 -17°; C14-C15-N16-C17 -81°", "relative_energy_ev": 0.120}

CC(=O)OC[N+](=O)[O-]:

{"conformer": "1", "shape": "C1-C2-O4-C5 -174°; C2-O4-C5-N6 80°; O4-C5-N6-O7 175°", "relative_energy_ev": 0.000}
{"conformer": "2", "shape": "C1-C2-O4-C5 -180°; C2-O4-C5-N6 179°; O4-C5-N6-O7 89°", "relative_energy_ev": 0.197}

CC[C@@](N)(B(O)O)c1nc(N)ns1:

{"conformer": "1", "shape": "C1-C2-C3-N4 62°; C2-C3-N4-H19 -54°; C2-C3-B5-O6 82°; C3-B5-O6-H21 6°; C3-B5-O7-H22 -2°; hydrogen bond O6-H···N9 2.04 Å; hydrogen bond O7-H···N4 2.21 Å", "relative_energy_ev": 0.000}
{"conformer": "2", "shape": "C1-C2-C3-N4 -61°; C2-C3-N4-H19 -155°; C2-C3-B5-O6 -109°; C3-B5-O6-H21 0°; C3-B5-O7-H22 -178°; hydrogen bond O6-H···N4 2.10 Å", "relative_energy_ev": 0.062}
{"conformer": "3", "shape": "C1-C2-C3-N4 57°; C2-C3-N4-H19 153°; C2-C3-B5-O6 86°; C3-B5-O6-H21 7°; C3-B5-O7-H22 -3°; hydrogen bond O6-H···N9 1.97 Å", "relative_energy_ev": 0.124}
{"conformer": "4", "shape": "C1-C2-C3-N4 57°; C2-C3-N4-H19 157°; C2-C3-B5-O6 10°; C3-B5-O6-H21 179°; C3-B5-O7-H22 -179°", "relative_energy_ev": 0.328}
{"conformer": "5", "shape": "C1-C2-C3-N4 -62°; C2-C3-N4-H19 167°; C2-C3-B5-O6 46°; C3-B5-O6-H21 176°; C3-B5-O7-H22 -177°", "relative_energy_ev": 0.347}

O=C1C[C@@H](c2ccccc2)CN1[N+](=O)[O-]:

{"conformer": "1", "shape": "C3-C4-C5-C6 57°; C11-N12-N13-O14 -177°", "relative_energy_ev": 0.000}
{"conformer": "2", "shape": "C3-C4-C5-C6 37°; C11-N12-N13-O14 176°", "relative_energy_ev": 0.023}
{"conformer": "3", "shape": "C3-C4-C5-C6 -5°; C11-N12-N13-O14 0°", "relative_energy_ev": 0.038}

CCOc1nnncc1C:

{"conformer": "1", "shape": "C1-C2-O3-C4 179°; C2-O3-C4-N5 0°", "relative_energy_ev": 0.000}
{"conformer": "2", "shape": "C1-C2-O3-C4 81°; C2-O3-C4-N5 1°", "relative_energy_ev": 0.013}
{"conformer": "3", "shape": "C1-C2-O3-C4 180°; C2-O3-C4-N5 0°", "relative_energy_ev": 0.052}